Computed forces (±0.009 eV/Å), one bond to hydrogen stretched or pressed. Atoms in the order of the SMILES, hydrogens last

molecule,bond,relaxed length (Å),length (Å),"force on H, away from its neighbour (eV/Å)",energy above the relaxed shape (eV)
CC(C)(C)[C@H]1C=C1c1cccs1,C10–H25,1.079,1.294,-4.263,0.562